# Bond lengths and angles (calculated, isolated molecules, atoms numbered as in the SMILES, hydrogens last)

## C=C/C=C(\C(=O)Br)c1ccco1

bond: length (Å)
- C1=C2: 1.341
- C2-C3: 1.446
- C3=C4: 1.353
- C4-C5: 1.486
- C5=O6: 1.184
- C5-Br7: 1.964
- C4-C8: 1.448
- C8:C9: 1.364
- C9:C10: 1.428
- C10:C11: 1.355
- C11:O12: 1.359
- O12:C8: 1.364

angle: value (degrees)
- C1-C2-C3: 121.5
- C2-C3-C4: 126.7
- C3-C4-C5: 119.0
- C3-C4-C8: 122.6
- C5-C4-C8: 118.4
- C4-C5-O6: 127.1
- C4-C5-Br7: 113.4
- O6-C5-Br7: 119.4
- C4-C8-C9: 133.3
- C4-C8-O12: 116.6
- C9-C8-O12: 110.0
- C8-C9-C10: 106.4
- C9-C10-C11: 106.1
- C10-C11-O12: 110.7

## C#C/C=C/C=C/OC(F)(F)F

bond: length (Å)
- C1#C2: 1.208
- C2-C3: 1.421
- C3=C4: 1.346
- C4-C5: 1.444
- C5=C6: 1.333
- C6-O7: 1.382
- O7-C8: 1.348
- C8-F9: 1.334
- C8-F10: 1.334
- C8-F11: 1.316

angle: value (degrees)
- C1-C2-C3: 179.0
- C2-C3-C4: 123.1
- C3-C4-C5: 123.1
- C4-C5-C6: 121.6
- C5-C6-O7: 119.5
- C6-O7-C8: 115.6
- O7-C8-F9: 112.1
- O7-C8-F10: 112.1
- O7-C8-F11: 108.0
- F9-C8-F10: 106.9
- F9-C8-F11: 108.8
- F10-C8-F11: 108.8

## C#C/C=C/C=C\OC(F)(F)F

bond: length (Å)
- C1#C2: 1.208
- C2-C3: 1.421
- C3=C4: 1.346
- C4-C5: 1.446
- C5=C6: 1.334
- C6-O7: 1.384
- O7-C8: 1.348
- C8-F9: 1.333
- C8-F10: 1.316
- C8-F11: 1.333

angle: value (degrees)
- C1-C2-C3: 178.6
- C2-C3-C4: 123.4
- C3-C4-C5: 122.2
- C4-C5-C6: 124.7
- C5-C6-O7: 119.9
- C6-O7-C8: 115.6
- O7-C8-F9: 112.1
- O7-C8-F10: 108.0
- O7-C8-F11: 112.1
- F9-C8-F10: 108.8
- F9-C8-F11: 106.9
- F10-C8-F11: 108.8

## C#C/C=C\C=C/OC(F)(F)F

bond: length (Å)
- C1#C2: 1.208
- C2-C3: 1.423
- C3=C4: 1.348
- C4-C5: 1.446
- C5=C6: 1.334
- C6-O7: 1.385
- O7-C8: 1.348
- C8-F9: 1.334
- C8-F10: 1.333
- C8-F11: 1.316

angle: value (degrees)
- C1-C2-C3: 179.4
- C2-C3-C4: 123.7
- C3-C4-C5: 123.6
- C4-C5-C6: 124.3
- C5-C6-O7: 120.0
- C6-O7-C8: 115.6
- O7-C8-F9: 112.1
- O7-C8-F10: 112.1
- O7-C8-F11: 108.0
- F9-C8-F10: 107.0
- F9-C8-F11: 108.8
- F10-C8-F11: 108.8